Computed conformers (gas phase, atoms numbered as in the SMILES, hydrogens last, ±0.1 kcal/mol):

**C=COc1ncc(/N=C\c2csnn2)nc1S**

| conformer | shape | relative energy (kcal/mol) |
| --- | --- | --- |
| 1 | C1-C2-O3-C4 173°; C2-O3-C4-N5 -5°; C6-C7-N8-C9 -114°; N8-C9-C10-C11 4°; N15-C16-S17-H24 2° | 0.00 |
| 2 | C1-C2-O3-C4 178°; C2-O3-C4-N5 -2°; C6-C7-N8-C9 -108°; N8-C9-C10-C11 0°; N15-C16-S17-H24 1° | 0.05 |
| 3 | C1-C2-O3-C4 -175°; C2-O3-C4-N5 3°; C6-C7-N8-C9 121°; N8-C9-C10-C11 -2°; N15-C16-S17-H24 -180° | 0.10 |
| 4 | C1-C2-O3-C4 -179°; C2-O3-C4-N5 4°; C6-C7-N8-C9 -130°; N8-C9-C10-C11 -156°; N15-C16-S17-H24 -179° | 1.06 |

**O=[N+]([O-])[C@H]1CC[C@@H]1c1ccc(F)cc1**

| conformer | shape | relative energy (kcal/mol) |
| --- | --- | --- |
| 1 | O1-N2-C4-C5 -40°; C6-C7-C8-C9 -146° | 0.00 |
| 2 | O1-N2-C4-C5 -131°; C6-C7-C8-C9 -153° | 0.36 |
| 3 | O1-N2-C4-C5 -42°; C6-C7-C8-C9 -32° | 2.49 |

**Oc1cc(C(F)F)ccc1/C=C\c1ccsn1**

| conformer | shape | relative energy (kcal/mol) |
| --- | --- | --- |
| 1 | H18-O1-C2-C3 180°; C3-C4-C5-F6 -37°; C9-C10-C11-C12 -124°; C11-C12-C13-C14 25° | 0.00 |
| 2 | H18-O1-C2-C3 131°; C3-C4-C5-F6 -32°; C9-C10-C11-C12 -128°; C11-C12-C13-C14 153°; hydrogen bond O1-H···N17 1.77 Å | 0.55 |
| 3 | H18-O1-C2-C3 130°; C3-C4-C5-F6 -21°; C9-C10-C11-C12 -127°; C11-C12-C13-C14 153°; hydrogen bond O1-H···N17 1.77 Å | 0.60 |
| 4 | H18-O1-C2-C3 130°; C3-C4-C5-F6 151°; C9-C10-C11-C12 -131°; C11-C12-C13-C14 158°; hydrogen bond O1-H···N17 1.76 Å | 0.65 |

**CC#C[C@H]1C(=O)NC(=O)[C@@H]1C1CCC1**

| conformer | shape | relative energy (kcal/mol) |
| --- | --- | --- |
| 1 | C8-C10-C11-C12 -171° | 0.00 |
| 2 | C8-C10-C11-C12 59° | 0.16 |
| 3 | C8-C10-C11-C12 -49° | 0.18 |
| 4 | C8-C10-C11-C12 75° | 0.65 |
| 5 | C8-C10-C11-C12 -45° | 1.24 |

**FC(F)(F)c1ccc(C2=C[C@H](C3CCC3)C2)cc1**

| conformer | shape | relative energy (kcal/mol) |
| --- | --- | --- |
| 1 | F1-C2-C5-C6 -89°; C7-C8-C9-C10 1°; C10-C11-C12-C13 78° | 0.00 |
| 2 | F1-C2-C5-C6 -87°; C7-C8-C9-C10 2°; C10-C11-C12-C13 -45° | 0.09 |
| 3 | F1-C2-C5-C6 -87°; C7-C8-C9-C10 2°; C10-C11-C12-C13 -40° | 0.46 |
| 4 | F1-C2-C5-C6 -89°; C7-C8-C9-C10 0°; C10-C11-C12-C13 -179° | 0.47 |
| 5 | F1-C2-C5-C6 -42°; C7-C8-C9-C10 -180°; C10-C11-C12-C13 -58° | 1.17 |

**OCC(CO)C(F)(F)F**

| conformer | shape | relative energy (kcal/mol) |
| --- | --- | --- |
| 1 | H10-O1-C2-C3 -75°; O1-C2-C3-C4 46°; C2-C3-C4-O5 40°; C3-C4-O5-H16 69°; C2-C3-C6-F7 50°; hydrogen bond O1-H···O5 2.29 Å | 0.00 |
| 2 | H10-O1-C2-C3 -55°; O1-C2-C3-C4 79°; C2-C3-C4-O5 -55°; C3-C4-O5-H16 176°; C2-C3-C6-F7 -178°; hydrogen bond O1-H···O5 2.02 Å | 0.52 |
| 3 | H10-O1-C2-C3 -54°; O1-C2-C3-C4 68°; C2-C3-C4-O5 -53°; C3-C4-O5-H16 -73°; C2-C3-C6-F7 77°; hydrogen bond O1-H···O5 2.05 Å | 0.61 |
| 4 | H10-O1-C2-C3 55°; O1-C2-C3-C4 -72°; C2-C3-C4-O5 59°; C3-C4-O5-H16 77°; C2-C3-C6-F7 62°; hydrogen bond O1-H···O5 2.04 Å | 0.90 |
| 5 | H10-O1-C2-C3 -168°; O1-C2-C3-C4 -39°; C2-C3-C4-O5 -47°; C3-C4-O5-H16 76°; C2-C3-C6-F7 180°; hydrogen bond O5-H···O1 2.27 Å | 1.58 |